Reaction thermochemistry, computed (isolated molecules, 298.15 K, ±0.6 kcal/mol)

| reaction | reaction enthalpy (kcal/mol) |
| --- | --- |
| C=CCSC=CC1CO1 + ClCl → C=CC(Cl)SC=CC1CO1 + Cl | -26.9 |
| C=CCSC=CC1CO1 + BrBr → BrCC(Br)CSC=CC1CO1 | -28.2 |
| C=CCSC=CC1CO1 + OO → C=CCS(=O)C=CC1CO1 + O | -49.5 |
| C=CCSC=CC1CO1 + [H][H] → C=CCSCCC1CO1 | -27.7 |
| C=CCSC=CC1CO1 + Cl → CC(Cl)CSC=CC1CO1 | -17.0 |
| C=CCSC=CC1CO1 + C → C=C + CCSC=CC1CO1 | 5.4 |
| C=CCSC=CC1CO1 + O → C=CCSC=CC(O)CO | -21.7 |
| C=CCSC=CC1CO1 + O → CC(O)CSC=CC1CO1 | -13.7 |